## Reaction enthalpies from bond strengths, computed (gas phase, 298.15 K, bond dissociation enthalpies in kJ/mol, ±2 kJ/mol)

C=CCC=CCCN + chlorine (ClCl) → hydrogen chloride (Cl) + C=CCC=CC(Cl)CN; broken H-C in C=CCC=CCCN 362, Cl-Cl in chlorine (ClCl) 242; formed H-Cl in hydrogen chloride (Cl) 431, C-Cl in C=CCC=CC(Cl)CN 305; ΔH 604 - 736 = -132 kJ/mol

CC(=O)NCC=CCF + methane (C) → CC=CCF + N-methylacetamide (CNC(C)=O); broken C-C in CC(=O)NCC=CCF 397, C-H in methane (C) 438; formed C-C in CC=CCF 429, C-H in N-methylacetamide (CNC(C)=O) 392; ΔH 835 - 821 = 14 kJ/mol